**Vibrations (computed, isolated molecules, harmonic)**

C#Cc1cc(Cc2nc(F)n[nH]2)cc([N+](=O)[O-])c1, C11H7FN4O2

Vibrational wavenumbers, cm⁻¹: 14, 29, 43, 48, 111, 115, 163, 177, 193, 254, 277, 330, 360, 383, 396, 454, 485, 501, 510, 532, 568, 587, 612, 645, 668, 670, 692, 735, 760, 761, 789, 823, 902, 930, 932, 953, 962, 970, 1015, 1037, 1073, 1120, 1169, 1178, 1193, 1280, 1284, 1303, 1332, 1356, 1385, 1418, 1458, 1480, 1496, 1505, 1590, 1596, 1599, 1628, 1666, 2173, 3064, 3116, 3196, 3219, 3240, 3460, 3672
Zero-point energy: 108.1 kcal/mol
Entropy at 298.15 K (vibrations below 60 cm^-1 counted as 60): 518.1 J/(mol K)
Rotational constants (GHz): 0.665, 0.228, 0.181

C#Cc1cc(Cl)c2c(c1C(F)(F)F)COC[C@H]2C, C13H10ClF3O

Vibrational wavenumbers, cm⁻¹: 20, 52, 80, 117, 128, 152, 189, 194, 211, 225, 230, 270, 288, 300, 330, 366, 388, 404, 445, 454, 487, 505, 531, 545, 588, 620, 640, 644, 667, 678, 700, 749, 776, 821, 891, 905, 920, 953, 975, 999, 1033, 1054, 1105, 1136, 1180, 1182, 1186, 1199, 1217, 1263, 1273, 1294, 1313, 1335, 1351, 1367, 1389, 1406, 1421, 1436, 1483, 1494, 1502, 1510, 1514, 1589, 1627, 2170, 2994, 3010, 3044, 3054, 3108, 3122, 3139, 3142, 3222, 3462
Zero-point energy: 126.9 kcal/mol
Entropy at 298.15 K (vibrations below 60 cm^-1 counted as 60): 525.9 J/(mol K)
Rotational constants (GHz): 0.549, 0.321, 0.217

C#Cc1cc(Cl)c2nnc(S)cc2c1Cl, C10H4Cl2N2S

Vibrational wavenumbers, cm⁻¹: 54, 80, 111, 114, 145, 162, 202, 246, 276, 278, 313, 327, 368, 388, 394, 437, 456, 537, 576, 621, 622, 653, 668, 671, 686, 700, 795, 808, 900, 905, 919, 959, 1006, 1038, 1092, 1136, 1212, 1264, 1316, 1348, 1413, 1434, 1454, 1569, 1595, 1638, 2170, 2709, 3212, 3221, 3458
Zero-point energy: 69.6 kcal/mol
Entropy at 298.15 K (vibrations below 60 cm^-1 counted as 60): 482.1 J/(mol K)
Rotational constants (GHz): 0.548, 0.346, 0.212

C#Cc1cc(Cl)cnn1, C6H3ClN2

Vibrational wavenumbers, cm⁻¹: 124, 127, 184, 283, 332, 411, 447, 497, 535, 606, 661, 674, 708, 755, 889, 910, 938, 1027, 1104, 1130, 1181, 1261, 1386, 1421, 1559, 1604, 2179, 3209, 3224, 3461
Zero-point energy: 46.9 kcal/mol
Entropy at 298.15 K (vibrations below 60 cm^-1 counted as 60): 362.8 J/(mol K)
Rotational constants (GHz): 3.006, 0.894, 0.689

C#Cc1cc(Cl)oc1CCc1cccnc1, C13H10ClNO

Vibrational wavenumbers, cm⁻¹: 15, 35, 48, 89, 102, 126, 141, 204, 240, 279, 335, 365, 380, 408, 432, 475, 510, 532, 585, 600, 611, 636, 640, 674, 695, 726, 734, 793, 810, 819, 920, 945, 953, 967, 971, 1002, 1012, 1045, 1062, 1105, 1116, 1136, 1164, 1215, 1222, 1238, 1251, 1276, 1287, 1351, 1369, 1374, 1424, 1460, 1475, 1496, 1515, 1574, 1622, 1643, 1646, 2177, 3050, 3055, 3098, 3112, 3147, 3169, 3175, 3206, 3282, 3461
Zero-point energy: 122.7 kcal/mol
Entropy at 298.15 K (vibrations below 60 cm^-1 counted as 60): 498.7 J/(mol K)
Rotational constants (GHz): 0.883, 0.299, 0.290

C#Cc1cc(F)c(OCC)nc1CSc1nn[nH]c1S, C12H11FN4OS2

Vibrational wavenumbers, cm⁻¹: 26, 42, 51, 66, 72, 83, 99, 124, 136, 162, 187, 192, 224, 230, 245, 265, 302, 326, 345, 362, 376, 413, 440, 464, 485, 492, 513, 526, 544, 549, 622, 644, 653, 678, 680, 688, 720, 737, 746, 784, 807, 865, 911, 920, 924, 940, 1005, 1038, 1065, 1094, 1119, 1124, 1164, 1201, 1203, 1213, 1251, 1264, 1270, 1298, 1334, 1346, 1383, 1404, 1420, 1442, 1446, 1465, 1491, 1493, 1512, 1529, 1538, 1612, 1658, 2167, 2649, 3047, 3081, 3082, 3125, 3130, 3150, 3150, 3217, 3457, 3659
Zero-point energy: 137.2 kcal/mol
Entropy at 298.15 K (vibrations below 60 cm^-1 counted as 60): 599.8 J/(mol K)
Rotational constants (GHz): 0.467, 0.231, 0.209